**Vibrations of C=C[C@H](CC(=O)O)OC/C=C/CC(=O)O, C10H14O5 (computed, isolated molecules, harmonic)**

Frequencies (harmonic, cm-1): 35, 45, 61, 81, 90, 105, 126, 130, 150, 171, 230, 246, 272, 295, 327, 353, 429, 433, 457, 523, 552, 594, 633, 645, 672, 708, 758, 777, 826, 842, 893, 903, 924, 944, 947, 989, 1004, 1024, 1029, 1037, 1074, 1122, 1137, 1163, 1176, 1212, 1235, 1248, 1280, 1291, 1301, 1312, 1328, 1333, 1350, 1353, 1419, 1420, 1429, 1459, 1472, 1488, 1509, 1700, 1738, 1792, 1806, 2995, 3008, 3030, 3050, 3083, 3094, 3139, 3143, 3146, 3183, 3186, 3237, 3593, 3768
Zero-point energy: 616 kJ/mol
Entropy at 298.15 K (vibrations below 60 cm^-1 counted as 60): 530.9 J/(mol K)
Rotational constants (GHz): 1.124, 0.326, 0.292